A relaxed molecule: calculated positions (Å); atoms in no particular order

| atom | x (Å) | y (Å) | z (Å) |
| --- | --- | --- | --- |
| H1 | 3.227 | -0.086 | -2.794 |
| N2 | 2.208 | -0.854 | 2.701 |
| H3 | 3.180 | 0.806 | 0.146 |
| O4 | -1.065 | -0.766 | -1.037 |
| H5 | 0.618 | -2.089 | 0.273 |
| H6 | -1.228 | 1.743 | 0.935 |
| O7 | 0.563 | 0.550 | -0.218 |
| C8 | 3.567 | 0.382 | -1.880 |
| H9 | -2.847 | 0.309 | 2.302 |
| C10 | -1.645 | 1.330 | 0.017 |
| C11 | -3.197 | -0.138 | 1.372 |
| H12 | -1.600 | 2.125 | -0.730 |
| H13 | -4.232 | -0.444 | 1.514 |
| H14 | -3.424 | 0.384 | -0.705 |
| C15 | 1.540 | -0.396 | -0.687 |
| H16 | 1.237 | -0.761 | -1.668 |
| C17 | 2.841 | 0.331 | -0.767 |
| H18 | -3.706 | 1.715 | 0.403 |
| C19 | -0.727 | 0.242 | -0.471 |
| H20 | -2.608 | -1.034 | 1.182 |
| H21 | 2.332 | -2.303 | -0.092 |
| C22 | 1.933 | -1.192 | 1.630 |
| C23 | -3.073 | 0.846 | 0.217 |
| H24 | 4.518 | 0.893 | -1.906 |
| C25 | 1.587 | -1.594 | 0.267 |

Bonds of each atom but hydrogen, with their lengths:
N2: C22 1.156
O4: C19 1.204
O7: C15 1.439, C19 1.350
C8: H1 1.082, C17 1.330, H24 1.080
C10: H6 1.090, H12 1.092, C19 1.505, C23 1.521
C11: H9 1.090, H13 1.089, H20 1.089, C23 1.522
C15: O7 1.439, H16 1.090, C17 1.492, C25 1.532
C17: H3 1.084, C8 1.330, C15 1.492
C19: O4 1.204, O7 1.350, C10 1.505
C22: N2 1.156, C25 1.463
C23: C10 1.521, C11 1.522, H14 1.089, H18 1.091
C25: H5 1.088, C15 1.532, H21 1.089, C22 1.463

Double bonds: O4=C19, C8=C17
Triple bond: N2#C22

SMILES: C=C[C@@H](CC#N)OC(=O)CCC

Atoms in the order of the SMILES: C8, C17, C15, C25, C22, N2, O7, C19, O4, C10, C23, C11